Bond lengths and angles of CS(=O)(=O)CC(=O)C=O, computed (gas phase, atoms numbered as in the SMILES, hydrogens last)

bond: length (Å)
C1-S2: 1.763
S2=O3: 1.434
S2=O4: 1.429
S2-C5: 1.789
C5-C6: 1.506
C6=O7: 1.209
C6-C8: 1.523
C8=O9: 1.203
C1-H10: 1.086
C1-H11: 1.088
C1-H12: 1.086
C5-H13: 1.087
C5-H14: 1.089
C8-H15: 1.100

angle: value (degrees)
C1-S2-O3: 108.4
C1-S2-O4: 108.6
C1-S2-C5: 103.6
O3-S2-O4: 120.8
O3-S2-C5: 106.3
O4-S2-C5: 107.8
S2-C5-C6: 108.6
C5-C6-O7: 123.5
C5-C6-C8: 117.2
O7-C6-C8: 119.2
C6-C8-O9: 122.0